Calculated geometry (gas phase, Å, at the energy minimum):

44
C16H22N4OS
C -2.0052 1.1755 2.3694
H 2.3685 1.3548 -0.1630
C 1.5523 1.9282 -0.6060
C -1.8974 2.4586 -1.1245
N 0.3261 1.2206 1.3442
H 0.4576 -4.6749 0.1843
H -1.7676 -5.6800 -0.3799
H 2.3383 -3.2362 -0.7629
O 1.6261 3.2211 1.3667
H 2.5703 3.8223 -0.3157
C -1.6301 -3.3483 -2.6062
H -2.7179 0.4722 2.7998
C 0.4598 2.5903 1.8332
N -0.4574 -2.7421 -2.4028
C -0.7061 0.4336 2.0490
C -0.1428 -4.2917 -0.6279
H 0.1908 0.6415 4.0104
C 0.2712 1.2372 -0.1050
H -0.5540 -0.5899 -1.0143
C 0.2953 -3.2197 -1.4034
C -0.0991 -0.1494 3.3175
H -1.8406 1.9628 3.1060
N -2.1373 -4.3758 -1.9330
C -0.9264 1.9140 -0.6580
H 0.7828 -0.7387 3.0775
H 0.4127 0.0358 -2.8960
H -0.9444 -0.3976 1.3831
H 2.4927 1.7117 -2.5552
S 1.4446 -1.2561 0.1367
H -2.4539 1.6165 1.4830
H 0.8284 2.3238 -2.6079
H 0.7976 3.9433 -0.3952
C 1.5091 1.6404 -2.0931
H -2.2336 -2.9579 -3.4154
H -0.4103 3.1994 1.5405
C 0.4047 -0.1042 -0.8522
H 1.9629 -2.0591 -2.0499
H 0.5333 2.5662 2.9169
H -2.7587 2.9357 -1.5232
N 1.0198 0.2477 -2.1201
C 1.5978 -2.5340 -1.1415
H -0.8248 -0.7847 3.8255
C 1.6379 3.3273 -0.0537
C -1.3729 -4.8407 -0.9377
SMILES: C#C[C@]12[C@@H](CN[C@H]1SCc1ccncn1)COCN2C(C)C

44
C16H22N4OS
N 1.0370 4.0235 2.1322
H 2.0961 1.5428 -1.4733
H 2.1172 1.9337 0.2559
C -1.8398 -2.4866 0.7919
H 0.8728 -2.4218 -2.5690
N -0.5963 2.2800 2.1456
C 1.6163 1.3447 -0.5144
N 0.9006 -0.8989 -1.1846
H 2.4928 -1.9364 -2.0387
C 1.4769 -2.1163 -1.7122
H 0.4037 -4.4126 0.3589
H 3.6928 0.0482 0.5662
C -1.2778 -1.6013 -1.9050
H 3.3130 -1.6043 0.0676
C -1.9920 -1.8904 -2.8325
S -2.0531 1.1065 -0.8118
N -2.3308 -1.0848 0.7431
H -0.3338 -3.9728 -1.1965
H -1.2968 4.5460 -0.2308
H 0.2348 -2.0607 1.0905
C 0.3733 4.6060 1.1274
H -2.9200 1.5739 1.3810
C 1.7149 -0.1429 -0.2031
H -2.6072 -2.1293 -3.6645
C -2.4578 2.1794 0.6052
O 1.5519 -3.2061 -0.7920
C -0.4129 -2.4019 0.2783
H -0.6663 0.1975 0.8835
H -2.4473 -3.1271 0.1495
C 3.1812 -0.5541 -0.1834
C -1.2962 -0.2449 0.1117
C 0.5090 2.8888 2.5810
C -1.2450 2.8738 1.1378
C -0.4612 -1.2357 -0.7329
C 0.2582 -3.6013 -0.3518
H -3.1519 -1.0387 0.1545
H -1.8855 -2.8750 1.8084
C -0.7803 4.0665 0.5883
H 3.6580 -0.3532 -1.1434
H 1.0316 2.4020 3.3942
H 0.5829 1.6717 -0.5921
H -3.1792 2.8984 0.2213
H 0.7867 5.5323 0.7502
H 1.3291 -0.3187 0.8076
SMILES: C#C[C@]12[C@@H](CN[C@@H]1SCc1ccncn1)COCN2C(C)C

20
C7H12O
H 0.1039 2.6990 1.2174
H -0.2897 0.4967 2.3771
C -1.2934 -3.0218 -0.8056
H -1.0815 0.8945 0.0100
H 1.2126 1.2393 2.9166
C 0.6329 1.7964 0.9096
C 0.6723 0.1160 -0.9422
H 1.6337 2.1031 0.5993
H 1.2516 -0.0962 1.7670
H 0.9440 -1.8476 -1.5893
H -0.5768 1.9608 -2.0451
H -1.6942 -1.0834 -0.1353
H -2.2336 -3.4264 -0.4625
C -0.0899 1.2340 -0.3025
C -0.9841 -1.7307 -0.6332
C 0.7075 0.8018 2.0577
C 0.2735 -1.1578 -1.0881
H 1.6430 0.4057 -1.3316
H -0.6056 -3.6997 -1.2938
O -0.2263 2.3163 -1.2255
SMILES: C=C/C=C\[C@H](O)CC

31
C8H15F3N2O2S
C 0.0137 1.5871 -0.3551
C -1.6109 1.8938 -2.2284
H -1.3882 -1.6450 0.2214
H -2.0904 2.7251 -1.7120
H -0.8300 2.3021 -2.8733
F 2.4931 -2.5424 0.1377
H 1.4922 1.1655 1.1513
H 0.4470 0.1351 -2.5911
C -1.0203 0.8996 -1.2405
C 1.8957 -1.5968 0.8751
C 0.2117 -1.3165 -1.0180
H 1.9813 -0.2181 -0.6390
H -0.4112 2.4542 0.1469
C 0.6446 0.6560 0.6902
F 2.8534 -1.0021 1.5954
C 1.1704 -0.6128 -0.0159
S -0.4851 0.5356 2.0930
H 0.8281 1.9490 -0.9911
H -2.3539 1.4140 -2.8645
N 0.4564 -0.0216 3.3091
O -1.5236 -0.4102 1.8176
O -0.8096 1.8835 2.4407
N -0.8578 -2.1403 -0.4825
H -1.8275 0.5151 -0.6110
H 0.8451 -1.9805 -1.6071
H -0.4853 -2.9663 -0.0362
H -1.0716 -0.7636 -2.6227
F 1.0963 -2.2425 1.7403
H 0.4088 0.5982 4.1041
C -0.3593 -0.2650 -1.9662
H 0.2870 -0.9904 3.5316
SMILES: C[C@H]1C[C@H](N)[C@H](C(F)(F)F)[C@H](S(N)(=O)=O)C1

31
C8H15F3N2O2S
H 1.1056 -1.3554 -1.0835
H -1.4049 1.3946 -0.5889
F 0.7658 -1.3457 2.9871
H -2.0826 0.2768 -1.7628
H 1.0059 2.5264 2.8485
H 1.8810 -0.5006 1.0246
C -1.2578 0.4246 -1.0613
F -1.2228 -2.0259 2.5368
C 0.0769 0.3899 -1.8229
H 2.1606 0.0202 -1.3470
H 0.3740 1.4204 -2.0216
H 2.5133 1.7779 2.8160
H -0.4049 -1.3624 -2.9978
C -0.2911 -0.3752 1.1049
C 1.1754 -0.2693 -0.9839
C -0.0830 -1.5909 1.9831
F 0.4268 -2.6219 1.2871
C 1.0766 0.0275 0.5111
H -3.3878 -0.5492 -0.1035
N 1.5618 1.7694 2.4784
O 2.7964 1.9427 0.3020
H -2.8772 -1.3348 1.2277
H -0.6803 0.4095 1.7551
N -2.6873 -0.5462 0.6260
H 0.9082 -0.3942 -3.6689
C -1.3591 -0.6366 0.0250
C -0.0511 -0.3408 -3.1534
H -0.7597 0.1651 -3.8082
H -1.1638 -1.6212 -0.4194
O 0.3974 2.5875 0.4714
S 1.4876 1.7382 0.8382
SMILES: C[C@H]1C[C@H](N)[C@@H](C(F)(F)F)[C@H](S(N)(=O)=O)C1